Vibrations (computed, isolated molecules, harmonic):

C=C[C@@H](N/C=C\SC)c1ccc([N+](=O)[O-])cc1, C12H14N2O2S:

Harmonic vibrations (cm^-1): 13, 24, 30, 43, 58, 63, 87, 123, 137, 173, 181, 208, 235, 287, 312, 350, 381, 407, 418, 480, 496, 526, 531, 610, 637, 670, 699, 715, 717, 731, 767, 784, 812, 832, 855, 871, 882, 952, 957, 969, 974, 988, 994, 1004, 1014, 1034, 1091, 1117, 1134, 1160, 1171, 1193, 1231, 1268, 1304, 1313, 1321, 1340, 1348, 1365, 1376, 1386, 1448, 1449, 1466, 1474, 1490, 1532, 1586, 1648, 1656, 1670, 1693, 2987, 3047, 3143, 3144, 3147, 3160, 3169, 3186, 3198, 3200, 3232, 3236, 3243, 3519
Zero-point energy: 639.2 kJ/mol
Entropy at 298.15 K (vibrations below 60 cm^-1 counted as 60): 569.1 J/(mol K)
Rotational constants (GHz): 0.780, 0.174, 0.155

CO[C@@]1(CNC(=O)c2nnc(CN)s2)N[C@H]1S(C)(=O)=O, C9H15N5O4S2:

Harmonic vibrations (cm^-1): 14, 25, 30, 53, 70, 87, 92, 105, 126, 138, 143, 172, 195, 203, 209, 246, 253, 264, 292, 308, 317, 328, 354, 362, 395, 466, 490, 501, 538, 542, 560, 580, 620, 627, 636, 680, 718, 758, 770, 798, 811, 817, 847, 898, 935, 970, 982, 984, 1006, 1036, 1072, 1078, 1096, 1117, 1120, 1156, 1176, 1191, 1193, 1195, 1234, 1240, 1266, 1279, 1319, 1328, 1345, 1353, 1381, 1386, 1406, 1435, 1457, 1470, 1473, 1477, 1493, 1500, 1503, 1510, 1523, 1583, 1666, 1744, 3035, 3036, 3061, 3084, 3085, 3119, 3139, 3162, 3163, 3169, 3189, 3443, 3518, 3596, 3609
Zero-point energy: 703.0 kJ/mol
Entropy at 298.15 K (vibrations below 60 cm^-1 counted as 60): 631.2 J/(mol K)
Rotational constants (GHz): 0.577, 0.132, 0.121